A relaxed molecule, calculated positions (bohr). Atoms in the order of the SMILES, hydrogens last

atom x y z
C1 -6.768 3.359 0.650
C2 -4.554 3.471 0.106
C3 -1.962 3.682 -0.581
C4 -0.199 1.906 -0.114
C5 -0.787 -0.460 1.171
N6 0.749 -2.278 1.573
C7 3.302 -2.096 0.847
C8 4.021 -3.922 -1.206
O9 4.782 -0.717 1.910
H10 -8.711 3.247 1.138
H11 -1.415 5.404 -1.539
H12 1.732 2.242 -0.690
H13 -2.716 -0.693 1.829
H14 2.783 -3.680 -2.833
H15 3.763 -5.844 -0.519
H16 5.978 -3.620 -1.740

Bonds of each atom but hydrogen, with their lengths:
C1: C2 2.283, H10 2.006
C2: C1 2.283, C3 2.690
C3: C2 2.690, C4 2.546, H11 2.045
C4: C3 2.546, C5 2.756, H12 2.043
C5: C4 2.756, N6 2.414, H13 2.051
N6: C5 2.414, C7 2.660
C7: N6 2.660, C8 2.840, O9 2.285
C8: C7 2.840, H14 2.059, H15 2.057, H16 2.051
O9: C7 2.285

Double bonds: C3=C4, C5=N6, C7=O9
Triple bond: C1#C2

C3=C4 Z: C2 and C5 on the same side
C5=N6 Z: C4 and C7 on the same side

SMILES: C#C/C=C\C=N/C(C)=O